## Isomers of C9H14O3S, calculated (isolated molecules, 298.15 K, machine-learned potential, ±2 kJ/mol)

isomer	relative enthalpy (kJ/mol)
C=CC/C=C\O[C@H](C=C)S(C)(=O)=O	84.5
C=C[C@H](O/C=C/C(=C)C)S(C)(=O)=O	59.4
C=C[C@H](O/C=C/S(C)(=O)=O)C1CC1	94.5
C=C[C@H](O/C=C\C1CC1)S(C)(=O)=O	105.2
CS(=O)(=O)C/C=C\C(=O)CC1CC1	0.0